Geometry, calculated (isolated molecules, Å, at the energy minimum):

26
C9H15NSi
H -0.812 -2.804 1.525
C 2.757 0.532 1.375
N -0.905 -2.354 0.625
H -2.665 -0.066 -2.974
H -2.394 -0.929 1.237
Si -2.650 -0.906 -1.759
C -1.396 -0.227 -0.535
H 0.328 2.533 -0.854
C 1.875 -0.135 0.530
C 2.763 1.922 1.423
H -0.711 -0.483 1.485
H -4.000 -0.907 -1.154
C -1.392 -0.984 0.795
H 3.448 2.442 2.077
H -1.566 -2.907 0.093
H 1.886 3.721 0.646
H 3.439 -0.032 1.996
H -2.322 -2.293 -2.158
C 0.991 0.576 -0.281
H 0.368 -1.143 -1.379
C 1.006 1.970 -0.224
H -1.734 0.794 -0.317
C 1.883 2.641 0.619
H 1.862 -1.217 0.497
C 0.007 -0.137 -1.169
H -0.065 0.394 -2.121
SMILES: NC[C@H]([SiH3])Cc1ccccc1

21
C5H11F3N2
C 0.339 -1.300 -0.609
H -0.926 1.664 0.715
C -0.181 1.079 0.171
N 1.120 0.585 2.191
H -0.119 -2.288 -0.716
F -2.504 -1.680 -0.615
H 1.182 -1.414 0.071
C -2.019 -0.431 -0.578
H 0.114 -0.724 -2.563
H 1.925 0.696 0.277
H 1.582 -1.328 -2.225
N 0.843 -0.743 -1.862
F -2.923 0.314 0.072
H 2.034 0.604 2.622
H 0.506 1.111 2.801
H -0.816 -0.757 1.087
F -2.001 0.009 -1.850
H -0.097 1.501 -0.829
H 1.438 2.265 0.893
C -0.661 -0.370 0.079
C 1.164 1.206 0.867
SMILES: NCC[C@H](CN)C(F)(F)F

20
C7H11NO
H -0.304 -3.274 0.048
H -1.962 -0.001 -0.188
C -0.208 1.014 0.334
N -0.711 -2.382 -0.198
C 1.025 1.585 2.114
H 2.504 2.616 0.798
H -0.895 0.413 2.304
H 0.243 0.106 -2.296
C -1.145 0.507 -0.699
C -0.164 0.906 1.687
H 0.615 -2.279 -1.793
C 0.225 -1.614 -1.024
C -0.481 -0.447 -1.696
H -0.871 -1.898 0.677
H -1.584 1.347 -1.242
H -1.247 -0.834 -2.368
O 0.877 1.712 -0.109
H 1.387 1.710 3.119
C 1.611 2.051 0.987
H 1.084 -1.239 -0.455
SMILES: NCCCc1ccco1

14
C5H8O
O -1.505 -0.475 -1.647
H 2.348 -0.289 -0.379
H 0.247 -1.534 0.070
H -0.202 1.112 -1.350
H 1.979 -0.247 1.349
C -0.723 0.006 1.077
C -1.547 0.405 1.863
C 1.645 0.080 0.367
C -0.227 0.018 -1.312
C 0.241 -0.442 0.069
H -2.115 -0.184 -0.963
H -2.257 0.745 2.575
H 1.659 1.169 0.348
H 0.457 -0.366 -2.067
SMILES: C#C[C@H](C)CO

20
C7H10O3
C -1.441 -2.003 -0.684
C -1.984 -2.799 -1.409
H 1.041 -1.162 -0.899
H 0.100 0.241 -1.360
H -2.447 -3.522 -2.034
O 2.120 1.186 -0.214
O -2.373 0.720 -0.705
H -2.703 -0.346 1.045
H 3.541 1.347 1.294
C -0.838 -0.973 0.166
H -2.793 0.038 -1.236
C 2.962 1.982 0.629
H -0.535 -1.423 1.113
C 0.393 -0.375 -0.512
O 1.095 0.455 1.642
H -1.434 0.886 1.071
H 2.360 2.665 1.223
C -1.888 0.102 0.471
C 1.212 0.452 0.442
H 3.612 2.529 -0.044
SMILES: C#C[C@H](CO)CC(=O)OC